Reaction thermochemistry (calculated, isolated molecules, 298.15 K, machine-learned potential, ±0.7 kcal/mol)

reaction: type, ΔH (kcal/mol)
C#CCNC(=O)OCN + 2 O (water) -> C#CCNC(=O)OC[N+](=O)[O-] + 3 [H][H] (hydrogen): reverse of the reduction of the nitro group with hydrogen, 109.8
C#CCNC(=O)OC(Cl)[N+](=O)[O-] + Cl (hydrogen chloride) -> C#CCNC(=O)OC[N+](=O)[O-] + ClCl (chlorine): reverse of the chlorination of a saturated carbon, 23.0
C=CCNC(=O)OC[N+](=O)[O-] -> C#CCNC(=O)OC[N+](=O)[O-] + [H][H] (hydrogen): reverse of the hydrogenation of the C#C bond to C=C, 43.5
C#CC (propyne) + CNC(=O)OC[N+](=O)[O-] -> C#CCNC(=O)OC[N+](=O)[O-] + C (methane): reverse of the exchange of groups with methane, -0.1
C#CCN (aminomethylacetylene) + O=C(O)OC[N+](=O)[O-] -> C#CCNC(=O)OC[N+](=O)[O-] + O (water): reverse of the hydrolysis of the C(=O)-N bond, -8.6
C#CC(Cl)NC(=O)OC[N+](=O)[O-] + Cl (hydrogen chloride) -> C#CCNC(=O)OC[N+](=O)[O-] + ClCl (chlorine): reverse of the chlorination of a saturated carbon, 27.0
C#CCNC(=O)O + O=[N+]([O-])CO -> C#CCNC(=O)OC[N+](=O)[O-] + O (water): reverse of the hydrolysis of the C(=O)-O bond, -0.4
C#C (acetylene) + CCNC(=O)OC[N+](=O)[O-] -> C#CCNC(=O)OC[N+](=O)[O-] + C (methane): reverse of the exchange of groups with methane, -2.9
CCC(Br)C(C1CC1)[Si](C)(C)C -> CCC=C(C1CC1)[Si](C)(C)C + Br (hydrogen bromide): reverse of the addition of hydrogen bromide to the C=C bond, 16.8
CCC(Cl)C(C1CC1)[Si](C)(C)C -> CCC=C(C1CC1)[Si](C)(C)C + Cl (hydrogen chloride): reverse of the addition of hydrogen chloride to the C=C bond, 15.4
CCC(O)C(C1CC1)[Si](C)(C)C -> CCC=C(C1CC1)[Si](C)(C)C + O (water): reverse of the addition of water to the C=C bond, 8.8
CCCC(Br)(C1CC1)[Si](C)(C)C -> CCC=C(C1CC1)[Si](C)(C)C + Br (hydrogen bromide): reverse of the addition of hydrogen bromide to the C=C bond, 17.8
CC(Cl)C=C(C1CC1)[Si](C)(C)C + Cl (hydrogen chloride) -> CCC=C(C1CC1)[Si](C)(C)C + ClCl (chlorine): reverse of the chlorination of a saturated carbon, 32.0
CC (ethane) + CC=C(C1CC1)[Si](C)(C)C -> CCC=C(C1CC1)[Si](C)(C)C + C (methane): reverse of the exchange of groups with methane, -2.6
CCCC(O)(C1CC1)[Si](C)(C)C -> CCC=C(C1CC1)[Si](C)(C)C + O (water): reverse of the addition of water to the C=C bond, 6.2
CCC=C(C1CC1Cl)[Si](C)(C)C + Cl (hydrogen chloride) -> CCC=C(C1CC1)[Si](C)(C)C + ClCl (chlorine): reverse of the chlorination of a saturated carbon, 29.3
CSc1c[nH]c(C(C)O)n1 -> C=Cc1nc(SC)c[nH]1 + O (water): reverse of the addition of water to the C=C bond, 10.6
CSc1c[nH]c(CCBr)n1 -> C=Cc1nc(SC)c[nH]1 + Br (hydrogen bromide): reverse of the addition of hydrogen bromide to the C=C bond, 15.5
CSc1c[nH]c(C(C)Cl)n1 -> C=Cc1nc(SC)c[nH]1 + Cl (hydrogen chloride): reverse of the addition of hydrogen chloride to the C=C bond, 14.4
CCc1nc(SC)c[nH]1 -> C=Cc1nc(SC)c[nH]1 + [H][H] (hydrogen): reverse of the hydrogenation of the C=C bond, 28.1
CSc1c[nH]c(C2CC=CCC2)n1 -> C=Cc1nc(SC)c[nH]1 + C=CC=C (1,3-butadiene): reverse of the Diels-Alder reaction with 1,3-butadiene, 37.1
CSc1c[nH]c(C(Br)CBr)n1 -> C=Cc1nc(SC)c[nH]1 + BrBr (bromine): reverse of the addition of bromine to the C=C bond, 25.6
C=Cc1nc(SC)c(Cl)[nH]1 + Cl (hydrogen chloride) -> C=Cc1nc(SC)c[nH]1 + ClCl (chlorine): reverse of the chlorination of the aromatic ring, 25.9
CSc1c[nH]c(C(C)Br)n1 -> C=Cc1nc(SC)c[nH]1 + Br (hydrogen bromide): reverse of the addition of hydrogen bromide to the C=C bond, 16.5
COc1cnc(O)c(C#N)c1C(=O)OCCl + Cl (hydrogen chloride) -> COC(=O)c1c(OC)cnc(O)c1C#N + ClCl (chlorine): reverse of the chlorination of a saturated carbon, 25.7
CO (methanol) + COc1cnc(O)c(C#N)c1C(=O)O -> COC(=O)c1c(OC)cnc(O)c1C#N + O (water): reverse of the hydrolysis of the C(=O)-O bond, -6.2
COC(=O)c1c(C#N)c(O)nc([N+](=O)[O-])c1OC + O (water) -> COC(=O)c1c(OC)cnc(O)c1C#N + O[N+](=O)[O-] (nitric acid): reverse of the nitration of the aromatic ring with nitric acid, 22.8
C#N (hydrogen cyanide) + COC(=O)c1c(OC)cnc(O)c1C -> COC(=O)c1c(OC)cnc(O)c1C#N + C (methane): reverse of the exchange of groups with methane, -4.3
COC(=O)c1c(OCCl)cnc(O)c1C#N + Cl (hydrogen chloride) -> COC(=O)c1c(OC)cnc(O)c1C#N + ClCl (chlorine): reverse of the chlorination of a saturated carbon, 31.0
COC(=O)c1c(C#N)c(O)nc(Cl)c1OC + Cl (hydrogen chloride) -> COC(=O)c1c(OC)cnc(O)c1C#N + ClCl (chlorine): reverse of the chlorination of the aromatic ring, 29.0
COC(=O)c1c(OC)cnc(O)c1C(N)=O -> COC(=O)c1c(OC)cnc(O)c1C#N + O (water): reverse of the addition of water to the C≡N bond, 22.1
COC=O (methyl formate) + COc1cnc(O)c(C#N)c1C -> COC(=O)c1c(OC)cnc(O)c1C#N + C (methane): reverse of the exchange of groups with methane, 0.2